Computed bond dissociation enthalpies (isolated molecules, 298.15 K, machine-learned potential, ±0.02 eV)

C#CCC(N)CC(C)=O

| bond | radicals formed | bond dissociation enthalpy (eV) |
| --- | --- | --- |
| C-C | [C]#C + [CH2]C(N)CC(C)=O | 5.478 |
| C-C | C#C[CH2] + CC(=O)C[CH]N | 3.153 |
| C-N | C#CC[CH]CC(C)=O + [NH2] | 3.841 |
| C-C | C#CC[CH]N + [CH2]C(C)=O | 3.436 |
| C-C | C#CCC([CH2])N + C[C]=O | 3.699 |
| C-C | C#CCC(N)C[C]=O + [CH3] | 3.702 |
| C-H | [C]#CCC(N)CC(C)=O + [H] | 5.779 |
| C-H | C#C[CH]C(N)CC(C)=O + [H] | 3.904 |
| C-H | C#CC[C](N)CC(C)=O + [H] | 3.983 |
| N-H | C#CCC([NH])CC(C)=O + [H] | 4.429 |
| C-H | C#CCC(N)[CH]C(C)=O + [H] | 4.099 |
| C-H | C#CCC(N)CC([CH2])=O + [H] | 4.183 |

N#CCOC(F)(F)F

| bond | radicals formed | bond dissociation enthalpy (eV) |
| --- | --- | --- |
| C-C | [C]#N + [CH2]OC(F)(F)F | 4.900 |
| C-O | [CH2]C#N + [O]C(F)(F)F | 3.621 |
| C-O | N#CC[O] + F[C](F)F | 4.451 |
| C-F | N#CCO[C](F)F + [F] | 5.528 |
| C-H | N#C[CH]OC(F)(F)F + [H] | 3.958 |

CCCN=CCC(N)=O

| bond | radicals formed | bond dissociation enthalpy (eV) |
| --- | --- | --- |
| C-C | [CH3] + [CH2]CN=CCC(N)=O | 3.929 |
| C-C | [CH2]C + [CH2]N=CCC(N)=O | 3.398 |
| C-N | [CH2]CC + [N]=CCC(N)=O | 3.387 |
| C-C | [CH]=NCCC + [CH2]C(N)=O | 3.829 |
| C-C | [CH2]C=NCCC + N[C]=O | 3.369 |
| C-N | CCCN=CC[C]=O + [NH2] | 4.389 |
| C-H | [CH2]CCN=CCC(N)=O + [H] | 4.408 |
| C-H | C[CH]CN=CCC(N)=O + [H] | 4.337 |
| C-H | CC[CH]N=CCC(N)=O + [H] | 3.759 |
| C-H | CCCN=[C]CC(N)=O + [H] | 4.204 |
| C-H | CCCN=C[CH]C(N)=O + [H] | 3.722 |
| N-H | CCCN=CCC([NH])=O + [H] | 4.967 |

O=C(C=CCCO)Cc1ccccc1

| bond | radicals formed | bond dissociation enthalpy (eV) |
| --- | --- | --- |
| C-C | O=[C]Cc1ccccc1 + [CH]=CCCO | 4.222 |
| C-C | [CH]=CC(=O)Cc1ccccc1 + [CH2]CO | 4.466 |
| C-C | [CH2]C=CC(=O)Cc1ccccc1 + [CH2]O | 3.044 |
| C-O | [CH2]CC=CC(=O)Cc1ccccc1 + [OH] | 4.141 |
| C-C | O=[C]C=CCCO + [CH2]c1ccccc1 | 3.110 |
| C-C | [CH2]C(=O)C=CCCO + [c]1ccccc1 | 4.201 |
| C-H | O=C([C]=CCCO)Cc1ccccc1 + [H] | 4.726 |
| C-H | O=C(C=[C]CCO)Cc1ccccc1 + [H] | 4.634 |
| C-H | O=C(C=C[CH]CO)Cc1ccccc1 + [H] | 3.682 |
| C-H | O=C(C=CC[CH]O)Cc1ccccc1 + [H] | 4.021 |
| O-H | [O]CCC=CC(=O)Cc1ccccc1 + [H] | 4.601 |
| C-H | O=C([CH]c1ccccc1)C=CCCO + [H] | 3.618 |
| C-H | O=C(C=CCCO)Cc1[c]cccc1 + [H] | 4.917 |
| C-H | O=C(C=CCCO)Cc1c[c]ccc1 + [H] | 4.909 |
| C-H | O=C(C=CCCO)Cc1cc[c]cc1 + [H] | 4.917 |